Conformers of O=C[C@H]1N[C@@](Br)(C=O)[C@H](NO)CS1, computed (gas phase, atoms numbered as in the SMILES, hydrogens last, ±0.1 kcal/mol)

conformer,shape,energy above the lowest (kcal/mol)
1,O1-C2-C3-N4 9°; N4-C5-C7-O8 -9°; C5-C9-N10-O11 173°; C9-N10-O11-H20 -124°; C2 on C3 equatorial; Br6 on C5 axial; C7 on C5 equatorial; N10 on C9 equatorial,0.00
2,O1-C2-C3-N4 5°; N4-C5-C7-O8 -9°; C5-C9-N10-O11 178°; C9-N10-O11-H20 -128°,5.75
3,O1-C2-C3-N4 13°; N4-C5-C7-O8 -95°; C5-C9-N10-O11 58°; C9-N10-O11-H20 -120°; C2 on C3 equatorial; Br6 on C5 axial; C7 on C5 equatorial; N10 on C9 equatorial,5.99